Proton affinities of CC1(S)COCC1C#N (computed, isolated molecules, 298.15 K, machine-learned potential, ±0.5 kcal/mol)

ion formed: atom, proton affinity (kcal/mol)
- CC1(S)COCC1C#[NH+]: N, 191.8
- CC1([SH2+])COCC1C#N: S, 188.5
- CC1(S)C[OH+]CC1C#N: O, 186.5